Bond strengths (computed, isolated molecules, 298.15 K, some bonds left out, machine-learned potential, ±2 kJ/mol):

CNC1CC1NC(C)=O

bond: radicals formed | bond dissociation enthalpy (kJ/mol)
- C-N: methyl radical ([CH3]) + CC(=O)NC1CC1[NH] | 326
- C-N: C[NH] + CC(=O)NC1[CH]C1 | 394
- C-N: CNC1[CH]C1 + CC([NH])=O | 441
- C-N: CNC1CC1[NH] + acetyl radical (C[C]=O) | 380
- C-C: CNC1CC1N[C]=O + methyl radical ([CH3]) | 369
- C-H: [CH2]NC1CC1NC(C)=O + hydrogen atom ([H]) | 391
- N-H: C[N]C1CC1NC(C)=O + hydrogen atom ([H]) | 384
- C-H: CN[C]1CC1NC(C)=O + hydrogen atom ([H]) | 415
- C-H: CNC1[CH]C1NC(C)=O + hydrogen atom ([H]) | 460
- C-H: CNC1C[C]1NC(C)=O + hydrogen atom ([H]) | 427
- C-H: [CH2]C(=O)NC1CC1NC + hydrogen atom ([H]) | 411

CNC1CCC(S)CO1

- C-N: methyl radical ([CH3]) + [NH]C1CCC(S)CO1 | 351
- C-N: C[NH] + SC1CC[CH]OC1 | 366
- C-S: CNC1CC[CH]CO1 + sulfanyl radical ([SH]) | 319
- C-H: [CH2]NC1CCC(S)CO1 + hydrogen atom ([H]) | 396
- N-H: C[N]C1CCC(S)CO1 + hydrogen atom ([H]) | 411
- C-H: CN[C]1CCC(S)CO1 + hydrogen atom ([H]) | 395
- C-H: CNC1[CH]CC(S)CO1 + hydrogen atom ([H]) | 421
- C-H: CNC1C[CH]C(S)CO1 + hydrogen atom ([H]) | 415
- C-H: CNC1CC[C](S)CO1 + hydrogen atom ([H]) | 397
- S-H: CNC1CCC([S])CO1 + hydrogen atom ([H]) | 368
- C-H: CNC1CCC(S)[CH]O1 + hydrogen atom ([H]) | 404

CNC1CCC(S)CS1

- C-N: methyl radical ([CH3]) + [NH]C1CCC(S)CS1 | 339
- C-N: C[NH] + SC1CC[CH]SC1 | 327
- C-S: CNC1CC[CH]CS1 + sulfanyl radical ([SH]) | 311
- C-H: [CH2]NC1CCC(S)CS1 + hydrogen atom ([H]) | 390
- N-H: C[N]C1CCC(S)CS1 + hydrogen atom ([H]) | 393
- C-H: CN[C]1CCC(S)CS1 + hydrogen atom ([H]) | 375
- C-H: CNC1[CH]CC(S)CS1 + hydrogen atom ([H]) | 411
- C-H: CNC1C[CH]C(S)CS1 + hydrogen atom ([H]) | 415
- C-H: CNC1CC[C](S)CS1 + hydrogen atom ([H]) | 392
- S-H: CNC1CCC([S])CS1 + hydrogen atom ([H]) | 367
- C-H: CNC1CCC(S)[CH]S1 + hydrogen atom ([H]) | 390

CNC1CCCC(C)C1

- C-N: methyl radical ([CH3]) + CC1CCCC([NH])C1 | 341
- C-N: C[NH] + CC1C[CH]CCC1 | 347
- C-C: CNC1C[CH]CCC1 + methyl radical ([CH3]) | 373
- C-H: [CH2]NC1CCCC(C)C1 + hydrogen atom ([H]) | 386
- N-H: C[N]C1CCCC(C)C1 + hydrogen atom ([H]) | 395
- C-H: CN[C]1CCCC(C)C1 + hydrogen atom ([H]) | 382
- C-H: CNC1[CH]CCC(C)C1 + hydrogen atom ([H]) | 417
- C-H: CNC1C[CH]CC(C)C1 + hydrogen atom ([H]) | 414
- C-H: CNC1CC[CH]C(C)C1 + hydrogen atom ([H]) | 416
- C-H: CNC1CCC[C](C)C1 + hydrogen atom ([H]) | 407
- C-H: [CH2]C1CCCC(NC)C1 + hydrogen atom ([H]) | 426
- C-H: CNC1[CH]C(C)CCC1 + hydrogen atom ([H]) | 418

CNC1CCCC1

- C-N: methyl radical ([CH3]) + [NH]C1CCCC1 | 343
- C-N: C[NH] + [CH]1CCCC1 | 335
- C-H: [CH2]NC1CCCC1 + hydrogen atom ([H]) | 386
- N-H: C[N]C1CCCC1 + hydrogen atom ([H]) | 394
- C-H: CN[C]1CCCC1 + hydrogen atom ([H]) | 377
- C-H: CNC1[CH]CCC1 + hydrogen atom ([H]) | 407
- C-H: CNC1C[CH]CC1 + hydrogen atom ([H]) | 403

CNC1CCCCC1

- C-N: methyl radical ([CH3]) + [NH]C1CCCCC1 | 341
- C-N: C[NH] + [CH]1CCCCC1 | 347
- C-H: [CH2]NC1CCCCC1 + hydrogen atom ([H]) | 386
- N-H: C[N]C1CCCCC1 + hydrogen atom ([H]) | 395
- C-H: CN[C]1CCCCC1 + hydrogen atom ([H]) | 382
- C-H: CNC1[CH]CCCC1 + hydrogen atom ([H]) | 417
- C-H: CNC1C[CH]CCC1 + hydrogen atom ([H]) | 414
- C-H: CNC1CC[CH]CC1 + hydrogen atom ([H]) | 415